Geometry and vibrations, calculated (isolated molecules, Å, at the energy minimum)

**COc1ccc(C(=S)CS(C)(=O)=O)cc1, C10H12O3S2**

Frequencies (harmonic, cm-1): 25, 32, 54, 86, 120, 143, 166, 199, 225, 240, 248, 268, 301, 341, 364, 416, 424, 442, 464, 486, 516, 543, 599, 644, 697, 705, 746, 785, 814, 821, 857, 877, 957, 971, 975, 999, 1011, 1028, 1076, 1133, 1137, 1174, 1182, 1205, 1214, 1218, 1256, 1299, 1322, 1348, 1355, 1362, 1377, 1448, 1456, 1458, 1466, 1481, 1508, 1516, 1550, 1615, 1648, 3031, 3065, 3077, 3104, 3148, 3167, 3169, 3186, 3199, 3213, 3220, 3234
Zero-point energy: 5.654 eV
Entropy at 298.15 K (vibrations below 60 cm^-1 counted as 60): 514.7 J/(mol K)
Rotational constants (GHz): 0.887, 0.266, 0.218

27
C10H12O3S2
H -1.2357 2.5030 0.4781
C 0.0123 0.8315 0.0286
C -0.6971 1.6630 0.8868
C 1.5965 -0.7747 -1.8453
C -0.0083 0.2821 2.7473
H -1.4293 3.9751 2.2215
H 2.4906 -1.2253 -2.2679
C -2.0883 3.2549 2.7075
S 0.2522 -1.2842 -2.9213
H 1.6363 0.3038 -1.9983
C 1.4501 -1.1703 -0.3972
O 0.6216 -0.8458 -4.2350
H -2.8734 2.9502 2.0150
C 0.2940 -3.0459 -2.8936
O -0.9904 -0.8564 -2.3475
H -0.4680 -3.3507 -3.6079
H 1.2751 -3.3881 -3.2088
S 2.1494 -2.5763 0.0796
H -2.5330 3.7044 3.5880
H -0.0286 0.0916 3.8105
O -1.3580 2.1314 3.1732
H 0.0532 -3.4009 -1.8969
H 1.2188 -1.3941 2.2689
C 0.7131 -0.2831 0.5016
C 0.6829 -0.5371 1.8872
C -0.7079 1.3914 2.2522
H -0.0280 1.0506 -1.0263

**CCc1ccc2c(OCF)ccc(C)c2n1, C13H14FNO**

Frequencies (harmonic, cm-1): 24, 41, 79, 103, 128, 146, 152, 179, 198, 228, 253, 298, 343, 363, 379, 432, 447, 494, 526, 531, 545, 638, 648, 691, 715, 730, 736, 796, 817, 840, 850, 908, 939, 982, 997, 998, 1028, 1043, 1066, 1078, 1091, 1110, 1138, 1169, 1184, 1209, 1244, 1249, 1285, 1288, 1320, 1343, 1361, 1371, 1409, 1414, 1422, 1445, 1459, 1481, 1490, 1491, 1505, 1511, 1517, 1531, 1551, 1629, 1649, 1668, 3039, 3047, 3051, 3065, 3102, 3115, 3120, 3127, 3131, 3156, 3180, 3187, 3214, 3220
Zero-point energy: 6.675 eV
Entropy at 298.15 K (vibrations below 60 cm^-1 counted as 60): 504.2 J/(mol K)
Rotational constants (GHz): 0.963, 0.321, 0.251

30
C13H14FNO
C 1.4816 -2.3218 0.0735
C 1.7083 -0.9942 -0.1830
H -0.5206 4.1293 1.2919
H -3.5428 -3.8441 0.2321
C 0.3502 4.2036 0.6407
H 3.8199 -1.2545 -0.3682
H 3.3359 0.3214 0.2836
H -1.9280 -4.1827 -0.5109
H -0.7317 3.9641 -1.2111
H 0.0703 -3.8901 0.5468
C 3.0835 -0.4562 -0.4354
C -2.4665 -3.7467 0.3307
H -2.8008 -0.0646 0.1544
N 0.8181 1.2055 -0.4475
C 0.5861 -0.1142 -0.2027
H 2.3215 -3.0031 0.1064
H 0.5661 5.2588 0.4812
C -1.7958 0.2933 -0.0128
C -0.8913 -2.0042 0.2667
F -2.0870 -4.4361 1.4617
C 0.1008 3.4911 -0.6879
C -0.2031 2.0365 -0.4712
H 1.1966 3.7517 1.1556
H 3.1456 -0.0002 -1.4223
C 0.1877 -2.8439 0.3095
C -1.5380 1.6145 -0.2548
H -2.3378 2.3415 -0.2868
H 0.9843 3.5647 -1.3195
C -0.7175 -0.6172 0.0218
O -2.1957 -2.4021 0.4575

**CP(C)[C@@H]1C=CCC[C@@H]1Br, C8H14BrP**

Frequencies (harmonic, cm-1): 50, 81, 125, 161, 184, 213, 222, 231, 264, 269, 296, 309, 441, 457, 543, 626, 684, 696, 720, 750, 801, 834, 874, 879, 914, 918, 970, 974, 983, 998, 1044, 1070, 1123, 1160, 1186, 1209, 1253, 1269, 1313, 1322, 1329, 1337, 1374, 1386, 1423, 1466, 1470, 1478, 1483, 1487, 1501, 1693, 3020, 3024, 3026, 3030, 3053, 3069, 3087, 3108, 3109, 3114, 3136, 3153, 3159, 3182
Zero-point energy: 5.524 eV
Entropy at 298.15 K (vibrations below 60 cm^-1 counted as 60): 448.4 J/(mol K)
Rotational constants (GHz): 0.957, 0.728, 0.455

24
C8H14BrP
C -0.9477 1.9882 -0.4557
H 0.0444 -1.6383 -1.5705
H 0.2202 -0.5947 3.2661
C -0.9818 1.6588 -1.9475
C -0.2935 -0.6515 -1.2824
H 2.3968 -1.1047 -0.8368
C -1.4342 0.7890 0.3336
H -2.0021 1.7618 -2.3291
H -2.4343 0.5027 0.0118
H 1.8489 -1.2558 3.0900
C -0.4998 -0.4086 0.1882
H 3.1050 -1.5292 0.7208
C 2.1665 -1.4296 0.1754
H -0.9719 -1.2906 0.6302
C -0.4988 0.2684 -2.2291
P 1.1549 -0.1665 1.0520
H 1.6817 -2.4069 0.1404
H 0.4692 -2.1167 2.3845
H 0.0704 2.2211 -0.1395
Br -1.6951 1.2973 2.2095
C 0.8858 -1.1299 2.5947
H -0.3354 -0.0021 -3.2651
H -0.3798 2.3822 -2.5003
H -1.5695 2.8555 -0.2416

**CP(C)[C@@H]1C=CCC[C@H]1Br, C8H14BrP**

Frequencies (harmonic, cm-1): 49, 66, 131, 149, 167, 190, 227, 237, 255, 274, 286, 317, 435, 492, 556, 636, 680, 695, 727, 755, 807, 828, 860, 875, 905, 924, 945, 966, 992, 996, 1039, 1077, 1118, 1159, 1174, 1201, 1251, 1270, 1315, 1330, 1337, 1349, 1382, 1391, 1432, 1466, 1469, 1476, 1477, 1484, 1488, 1698, 3023, 3026, 3029, 3032, 3033, 3074, 3101, 3109, 3112, 3113, 3124, 3133, 3158, 3180
Zero-point energy: 5.520 eV
Entropy at 298.15 K (vibrations below 60 cm^-1 counted as 60): 451.7 J/(mol K)
Rotational constants (GHz): 1.225, 0.540, 0.447

24
C8H14BrP
H -2.3292 0.5626 -2.3692
H -0.2976 -0.8269 1.9487
H 1.8359 1.3851 -1.9722
H -3.2948 1.3398 -0.2080
C -2.7309 0.4059 -0.1945
H 3.3002 1.3568 -0.9932
H -3.4697 -0.4002 -0.2131
C -1.9044 0.3268 1.0820
H -1.3774 1.2733 1.2334
H 2.0198 -0.5847 2.2707
C 0.1201 -0.5244 -0.1577
C 2.3698 0.8300 -1.2034
Br -1.6833 -2.5180 0.8405
H 0.6798 -1.4433 -0.3535
C 2.5004 -0.2959 1.3367
H -2.5423 0.1585 1.9482
H -0.0563 -0.1724 -2.3317
C -0.6067 -0.1109 -1.4016
H 3.3958 0.2713 1.5897
P 1.3791 0.7701 0.3418
C -0.8347 -0.7474 1.0072
C -1.8745 0.3084 -1.4195
H 2.6078 -0.1681 -1.5760
H 2.7932 -1.1965 0.7945